Computed positions (bohr), relaxed molecules. Atoms in the order of the SMILES, hydrogens last

Positions:
C1 -4.062 -3.810 2.266
C2 -2.260 -1.635 1.996
O3 -2.952 0.552 2.050
C4 0.485 -2.258 1.553
S5 0.986 -2.984 -1.786
S6 -0.326 0.092 -3.664
C7 2.371 2.188 -3.808
C8 2.983 3.840 -1.532
N9 1.226 4.038 0.301
O10 4.992 4.960 -1.500
H11 -3.698 -4.772 4.053
H12 -3.754 -5.172 0.752
H13 -5.994 -3.126 2.233
H14 1.040 -3.992 2.520
H15 1.691 -0.699 2.128
H16 1.972 3.458 -5.383
H17 4.056 1.114 -4.286
H18 -0.386 3.022 0.342
H19 1.632 5.181 1.761

Bonds of each atom but hydrogen, with their lengths:
C1: C2 2.837, H11 2.062, H12 2.060, H13 2.050
C2: C1 2.837, O3 2.295, C4 2.849
O3: C2 2.295
C4: C2 2.849, S5 3.454, H14 2.062, H15 2.053
S5: C4 3.454, S6 3.835
S6: S5 3.835, C7 3.419
C7: S6 3.419, C8 2.878, H16 2.062, H17 2.055
C8: C7 2.878, N9 2.547, O10 2.300
N9: C8 2.547, H18 1.906, H19 1.898
O10: C8 2.300

Double bonds: C2=O3, C8=O10

SMILES: CC(=O)CSSCC(N)=O

---

Positions:
C1 3.964 3.856 0.215
C2 3.007 1.525 0.074
C3 0.243 1.148 0.081
O4 -1.306 2.837 0.219
C5 -0.710 -1.574 -0.105
O6 0.746 -3.334 -0.268
C7 -3.524 -1.967 -0.081
O8 -4.130 -4.533 -0.275
H9 5.978 4.181 0.213
H10 2.718 5.471 0.333
H11 4.180 -0.139 -0.050
H12 -4.340 -0.884 -1.638
H13 -4.276 -1.150 1.662
H14 -2.549 -5.436 -0.383

Bonds of each atom but hydrogen, with their lengths:
C1: C2 2.524, H9 2.040, H10 2.043
C2: C1 2.524, C3 2.790, H11 2.040
C3: C2 2.790, O4 2.296, C5 2.890
O4: C3 2.296
C5: C3 2.890, O6 2.290, C7 2.841
O6: C5 2.290
C7: C5 2.841, O8 2.644, H12 2.065, H13 2.067
O8: C7 2.644, H14 1.824

Double bonds: C1=C2, C3=O4, C5=O6

SMILES: C=CC(=O)C(=O)CO

---

Positions:
C1 -2.042 -4.635 -8.255
O2 -0.049 -4.775 -6.480
C3 0.128 -2.863 -4.775
C4 2.141 -3.021 -3.079
C5 2.481 -1.150 -1.283
C6 0.828 0.897 -1.128
C7 1.156 2.910 0.873
O8 0.870 5.342 -0.135
C9 -0.762 2.525 2.989
O10 -2.259 4.193 3.473
C11 -0.694 0.095 4.477
C12 0.767 0.425 6.907
C13 0.775 2.770 8.355
O14 2.893 2.087 6.798
C15 -1.165 1.038 -2.828
C16 -1.531 -0.822 -4.653
H17 -1.858 -6.293 -9.444
H18 -1.889 -2.935 -9.414
H19 -3.879 -4.660 -7.318
H20 3.426 -4.602 -3.224
H21 4.069 -1.266 0.005
H22 3.023 2.694 1.744
H23 -0.424 6.147 0.872
H24 -2.631 -0.457 4.914
H25 0.177 -1.396 3.359
H26 1.131 -1.318 7.922
H27 1.142 2.695 10.365
H28 -0.306 4.369 7.680
H29 -2.432 2.641 -2.755
H30 -3.086 -0.648 -5.960

Bonds of each atom but hydrogen, with their lengths:
C1: O2 2.673, H17 2.049, H18 2.063, H19 2.062
O2: C1 2.673, C3 2.568
C3: O2 2.568, C4 2.637, C16 2.633
C4: C3 2.637, C5 2.616, H20 2.043
C5: C4 2.616, C6 2.636, H21 2.048
C6: C5 2.636, C7 2.857, C15 2.623
C7: C6 2.857, O8 2.648, C9 2.882, H22 2.071
O8: C7 2.648, H23 1.827
C9: C7 2.882, O10 2.293, C11 2.850
O10: C9 2.293
C11: C9 2.850, C12 2.855, H24 2.061, H25 2.057
C12: C11 2.855, C13 2.756, O14 2.701, H26 2.050
C13: C12 2.756, O14 2.716, H27 2.045, H28 2.045
O14: C12 2.701, C13 2.716
C15: C6 2.623, C16 2.631, H29 2.045
C16: C3 2.633, C15 2.631, H30 2.039

Double bond: C9=O10
Aromatic bonds: C3:C4, C3:C16, C4:C5, C5:C6, C6:C15, C15:C16

C7 [C@@H]: H22, O8, C9 clockwise seen from C6

SMILES: COc1ccc([C@@H](O)C(=O)C[C@@H]2CO2)cc1

---

Positions:
C1 3.599 0.266 -4.287
C2 4.137 2.642 -3.459
S3 2.398 3.415 -0.829
C4 0.929 0.507 -0.834
N5 -0.864 -0.092 1.005
C6 -1.653 1.457 2.942
C7 -3.418 0.181 4.337
C8 -3.723 -2.243 3.215
C9 -2.136 -2.358 1.175
C10 1.752 -0.977 -2.780
H11 4.487 -0.580 -5.916
H12 5.447 3.992 -4.232
H13 -0.888 3.327 3.156
H14 -4.380 0.904 5.974
H15 -4.962 -3.734 3.829
H16 -1.800 -3.849 -0.162
H17 1.076 -2.866 -3.132

Bonds of each atom but hydrogen, with their lengths:
C1: C2 2.573, C10 2.688, H11 2.039
C2: C1 2.573, S3 3.246, H12 2.034
S3: C2 3.246, C4 3.258
C4: S3 3.258, N5 2.637, C10 2.582
N5: C4 2.637, C6 2.603, C9 2.604
C6: N5 2.603, C7 2.586, H13 2.032
C7: C6 2.586, C8 2.688, H14 2.032
C8: C7 2.688, C9 2.587, H15 2.034
C9: N5 2.604, C8 2.587, H16 2.031
C10: C1 2.688, C4 2.582, H17 2.037

Aromatic bonds: C1:C2, C1:C10, C2:S3, S3:C4, C4:C10, N5:C6, N5:C9, C6:C7, C7:C8, C8:C9

SMILES: c1csc(-n2cccc2)c1